Computed geometry of O=C(O)/C=C/C=N\C(F)F, C5H5F2NO2 (gas phase, Å, at the energy minimum)

Rotational constants (GHz): 3.910, 0.502, 0.458

15
O=C(O)/C=C/C=N\C(F)F
H -1.16 -1.90 0.46
O -2.18 2.77 0.96
H -2.03 3.72 0.93
H 0.76 0.46 -0.29
C 1.89 -1.86 -0.80
F 1.70 -1.10 -1.91
N 0.64 -2.35 -0.30
C -1.04 2.19 0.51
C -1.15 0.71 0.51
O -0.07 2.82 0.17
F 2.63 -2.92 -1.17
H 2.45 -1.29 -0.07
C -0.23 -1.49 0.08
C -0.14 -0.03 0.07
H -2.08 0.28 0.86